## Computed effects of one substituent (isolated molecules, 298.15 K, ±0.5 kcal/mol)

### Bond dissociation enthalpy

substituent,molecule,product,bond dissociation enthalpy (kcal/mol)
vinyl,C=CCNC(=O)NCF,[CH2]C=C + [NH]C(=O)NCF,77.5
ethynyl,C#CCNC(=O)NCF,C#C[CH2] + [NH]C(=O)NCF,78.8
phenyl,O=C(NCF)NCc1ccccc1,[NH]C(=O)NCF + [CH2]c1ccccc1,80.0
cyano,N#CCNC(=O)NCF,[CH2]C#N + [NH]C(=O)NCF,81.4
methylthio,CSCNC(=O)NCF,[CH2]SC + [NH]C(=O)NCF,85.8
formyl,O=CCNC(=O)NCF,[CH2]C=O + [NH]C(=O)NCF,86.1
mercapto,O=C(NCF)NCS,[NH]C(=O)NCF + [CH2]S,87.3
acetyl,CC(=O)CNC(=O)NCF,[CH2]C(C)=O + [NH]C(=O)NCF,88.2
carboxy,O=C(O)CNC(=O)NCF,[CH2]C(=O)O + [NH]C(=O)NCF,88.4
amino,NCNC(=O)NCF,[CH2]N + [NH]C(=O)NCF,88.6
dimethylamino,CN(C)CNC(=O)NCF,[CH2]N(C)C + [NH]C(=O)NCF,88.7
methoxycarbonyl,COC(=O)CNC(=O)NCF,[CH2]C(=O)OC + [NH]C(=O)NCF,88.8
cyclopropyl,O=C(NCF)NCC1CC1,[NH]C(=O)NCF + [CH2]C1CC1,90.0
carbamoyl,NC(=O)CNC(=O)NCF,[CH2]C(N)=O + [NH]C(=O)NCF,90.5
H,CNC(=O)NCF,[CH3] + [NH]C(=O)NCF,91.1
acetamido,CC(=O)NCNC(=O)NCF,[CH2]NC(C)=O + [NH]C(=O)NCF,91.2
chloro,O=C(NCF)NCCl,[NH]C(=O)NCF + [CH2]Cl,91.6
methyl,CCNC(=O)NCF,[CH2]C + [NH]C(=O)NCF,92.2
bromo,O=C(NCF)NCBr,[NH]C(=O)NCF + [CH2]Br,92.3
ethyl,CCCNC(=O)NCF,[CH2]CC + [NH]C(=O)NCF,92.7
isopropyl,CC(C)CNC(=O)NCF,[CH2]C(C)C + [NH]C(=O)NCF,92.9
trifluoromethyl,O=C(NCF)NCC(F)(F)F,[NH]C(=O)NCF + [CH2]C(F)(F)F,93.3
nitro,O=C(NCF)NC[N+](=O)[O-],[NH]C(=O)NCF + [CH2][N+](=O)[O-],93.5
methoxy,COCNC(=O)NCF,[CH2]OC + [NH]C(=O)NCF,93.6
tert-butyl,CC(C)(C)CNC(=O)NCF,[CH2]C(C)(C)C + [NH]C(=O)NCF,93.7
benzyl,O=C(NCF)NCCc1ccccc1,[NH]C(=O)NCF + [CH2]Cc1ccccc1,94.5
hydroxymethyl,O=C(NCF)NCCO,[NH]C(=O)NCF + [CH2]CO,94.6
aminomethyl,NCCNC(=O)NCF,[CH2]CN + [NH]C(=O)NCF,94.6
hydroxy,O=C(NCO)NCF,[NH]C(=O)NCF + [CH2]O,95.4
methylsulfonyl,CS(=O)(=O)CNC(=O)NCF,[CH2]S(C)(=O)=O + [NH]C(=O)NCF,96.3
acetoxy,CC(=O)OCNC(=O)NCF,[CH2]OC(C)=O + [NH]C(=O)NCF,96.5
fluoro,O=C(NCF)NCF,[NH]C(=O)NCF + [CH2]F,97.9

substituent,molecule,product,bond dissociation enthalpy (kcal/mol)
cyclopropyl,ClCCc1cccc(C2CC2)c1,[CH2]CCl + [c]1cccc(C2CC2)c1,102.1
dimethylamino,CN(C)c1cccc(CCCl)c1,CN(C)c1c[c]ccc1 + [CH2]CCl,102.6
methylthio,CSc1cccc(CCCl)c1,CSc1c[c]ccc1 + [CH2]CCl,102.6
H,ClCCc1ccccc1,[CH2]CCl + [c]1ccccc1,102.6
vinyl,C=Cc1cccc(CCCl)c1,C=Cc1c[c]ccc1 + [CH2]CCl,102.7
bromo,ClCCc1cccc(Br)c1,[CH2]CCl + Brc1c[c]ccc1,102.7
acetyl,CC(=O)c1cccc(CCCl)c1,CC(=O)c1c[c]ccc1 + [CH2]CCl,102.7
formyl,O=Cc1cccc(CCCl)c1,O=Cc1c[c]ccc1 + [CH2]CCl,102.7
chloro,ClCCc1cccc(Cl)c1,[CH2]CCl + Clc1c[c]ccc1,102.7
fluoro,Fc1cccc(CCCl)c1,Fc1c[c]ccc1 + [CH2]CCl,102.8
oxiranyl,ClCCc1cccc(C2CO2)c1,[CH2]CCl + [c]1cccc(C2CO2)c1,102.8
ethynyl,C#Cc1cccc(CCCl)c1,C#Cc1c[c]ccc1 + [CH2]CCl,102.8
methoxycarbonyl,COC(=O)c1cccc(CCCl)c1,COC(=O)c1c[c]ccc1 + [CH2]CCl,102.9
methylsulfonyl,CS(=O)(=O)c1cccc(CCCl)c1,CS(=O)(=O)c1c[c]ccc1 + [CH2]CCl,103.2
nitro,O=[N+]([O-])c1cccc(CCCl)c1,O=[N+]([O-])c1c[c]ccc1 + [CH2]CCl,103.3

### Loss of hydrogen from the alcohol

substituent,molecule,product,reaction enthalpy (kcal/mol)
amino,NCC(CO)B(O)O,NCC(C=O)B(O)O + [H][H],12.5
trimethylsilyl,C[Si](C)(C)CC(CO)B(O)O,C[Si](C)(C)CC(C=O)B(O)O + [H][H],14.6
H,CC(CO)B(O)O,CC(C=O)B(O)O + [H][H],15.3
2-furyl,OCC(Cc1ccco1)B(O)O,O=CC(Cc1ccco1)B(O)O + [H][H],15.7
cyanomethyl,N#CCCC(CO)B(O)O,N#CCCC(C=O)B(O)O + [H][H],16.0
hydroxy,OCC(CO)B(O)O,O=CC(CO)B(O)O + [H][H],16.6